Conformers (computed, isolated molecules, atoms numbered as in the SMILES, hydrogens last, ±0.1 kcal/mol)

O=CC=C=Cc1ccccc1:

| conformer | shape | ΔE (kcal/mol) |
| --- | --- | --- |
| 1 | O1-C2-C3-C4 179°; C4-C5-C6-C7 1° | 0.00 |
| 2 | O1-C2-C3-C4 0°; C4-C5-C6-C7 -176° | 3.11 |

CC(=O)N[C@@H]1CCC(=O)[C@@H](CN)C1:

| conformer | shape | ΔE (kcal/mol) |
| --- | --- | --- |
| 1 | C1-C2-N4-C5 179°; C2-N4-C5-C6 -160°; C8-C10-C11-N12 -65°; C10-C11-N12-H26 75° | 0.00 |
| 2 | C1-C2-N4-C5 174°; C2-N4-C5-C6 -160°; C8-C10-C11-N12 64°; C10-C11-N12-H26 165° | 0.36 |
| 3 | C1-C2-N4-C5 -178°; C2-N4-C5-C6 -157°; C8-C10-C11-N12 69°; C10-C11-N12-H26 -163° | 1.35 |
| 4 | C1-C2-N4-C5 179°; C2-N4-C5-C6 -78°; C8-C10-C11-N12 -172°; C10-C11-N12-H26 73° | 1.82 |
| 5 | C1-C2-N4-C5 -179°; C2-N4-C5-C6 69°; C8-C10-C11-N12 61°; C10-C11-N12-H26 166° | 2.64 |

CC(=O)N[C@@H]1CCC(=O)[C@H](CN)C1:

| conformer | shape | ΔE (kcal/mol) |
| --- | --- | --- |
| 1 | C1-C2-N4-C5 176°; C2-N4-C5-C6 -78°; C8-C10-C11-N12 66°; C10-C11-N12-H26 169° | 0.00 |
| 2 | C1-C2-N4-C5 -173°; C2-N4-C5-C6 -158°; C8-C10-C11-N12 -64°; C10-C11-N12-H26 77° | 0.02 |
| 3 | C1-C2-N4-C5 -176°; C2-N4-C5-C6 -160°; C8-C10-C11-N12 64°; C10-C11-N12-H26 -60° | 0.70 |
| 4 | C1-C2-N4-C5 -174°; C2-N4-C5-C6 -151°; C8-C10-C11-N12 179°; C10-C11-N12-H26 174° | 1.85 |
| 5 | C1-C2-N4-C5 175°; C2-N4-C5-C6 -79°; C8-C10-C11-N12 173°; C10-C11-N12-H26 -59° | 2.34 |

O=C(/C=C/CCc1ccccc1)CO:

| conformer | shape | ΔE (kcal/mol) |
| --- | --- | --- |
| 1 | O1-C2-C3-C4 2°; C3-C4-C5-C6 -108°; C4-C5-C6-C7 66°; C5-C6-C7-C8 81°; O1-C2-C13-O14 0°; hydrogen bond O14-H···O1 2.01 Å | 0.00 |
| 2 | O1-C2-C3-C4 1°; C3-C4-C5-C6 120°; C4-C5-C6-C7 64°; C5-C6-C7-C8 81°; O1-C2-C13-O14 0°; hydrogen bond O14-H···O1 2.02 Å | 0.54 |
| 3 | O1-C2-C3-C4 0°; C3-C4-C5-C6 119°; C4-C5-C6-C7 180°; C5-C6-C7-C8 -86°; O1-C2-C13-O14 0°; hydrogen bond O14-H···O1 2.01 Å | 0.56 |
| 4 | O1-C2-C3-C4 180°; C3-C4-C5-C6 -118°; C4-C5-C6-C7 180°; C5-C6-C7-C8 87°; O1-C2-C13-O14 1°; hydrogen bond O14-H···O1 1.98 Å | 0.66 |
| 5 | O1-C2-C3-C4 -180°; C3-C4-C5-C6 -1°; C4-C5-C6-C7 -180°; C5-C6-C7-C8 89°; O1-C2-C13-O14 1°; hydrogen bond O14-H···O1 1.98 Å | 0.71 |

O=C(/C=C\CCc1ccccc1)CO:

| conformer | shape | ΔE (kcal/mol) |
| --- | --- | --- |
| 1 | O1-C2-C3-C4 -37°; C3-C4-C5-C6 -100°; C4-C5-C6-C7 62°; C5-C6-C7-C8 -110°; O1-C2-C13-O14 -1°; hydrogen bond O14-H···O1 2.00 Å | 0.00 |
| 2 | O1-C2-C3-C4 -13°; C3-C4-C5-C6 86°; C4-C5-C6-C7 -176°; C5-C6-C7-C8 78°; O1-C2-C13-O14 1°; hydrogen bond O14-H···O1 2.00 Å | 0.38 |
| 3 | O1-C2-C3-C4 3°; C3-C4-C5-C6 173°; C4-C5-C6-C7 -62°; C5-C6-C7-C8 113°; O1-C2-C13-O14 0°; hydrogen bond O14-H···O1 2.00 Å | 1.32 |
| 4 | O1-C2-C3-C4 -38°; C3-C4-C5-C6 -100°; C4-C5-C6-C7 62°; C5-C6-C7-C8 -111°; O1-C2-C13-O14 156° | 1.91 |

N#CC/C=N/C(=O)C[SiH3]:

| conformer | shape | ΔE (kcal/mol) |
| --- | --- | --- |
| 1 | C2-C3-C4-N5 127°; C4-N5-C6-O7 -52°; N5-C6-C8-Si9 84° | 0.00 |
| 2 | C2-C3-C4-N5 129°; C4-N5-C6-O7 -52°; N5-C6-C8-Si9 -79° | 0.27 |
| 3 | C2-C3-C4-N5 125°; C4-N5-C6-O7 -62°; N5-C6-C8-Si9 -91° | 0.28 |
| 4 | C2-C3-C4-N5 1°; C4-N5-C6-O7 -45°; N5-C6-C8-Si9 84° | 0.50 |
| 5 | C2-C3-C4-N5 135°; C4-N5-C6-O7 48°; N5-C6-C8-Si9 -86° | 0.54 |